Acidities (calculated, isolated molecules, 298.15 K, from a machine-learned potential, ±2 kJ/mol)

[N-]=[N+]=Cc1ncccc1C(=O)O

ion formed: atom, deprotonation enthalpy (kJ/mol)
[N-]=[N+]=Cc1ncccc1C(=O)[O-]: O, 1388.8

CCc1cc2cccc(CO)c2[nH]1

CCc1cc2cccc(CO)c2[n-]1: N, 1431.8

C=C(S)C1CC1

C=C([S-])C1CC1: S, 1445.1

O=C(CCl)c1cccc(F)c1

O=C([CH-]Cl)c1cccc(F)c1: C, 1453.5